# Conformers of NCC/C=C\C(=O)CC=O (calculated, isolated molecules, atoms numbered as in the SMILES, hydrogens last, machine-learned potential, ±0.004 eV)

conformer: shape, energy above the lowest (eV)
- 1: H11-N1-C2-C3 65°; N1-C2-C3-C4 -63°; C2-C3-C4-C5 102°; C4-C5-C6-O7 -20°; C5-C6-C8-C9 121°, 0.000
- 2: H11-N1-C2-C3 -50°; N1-C2-C3-C4 -63°; C2-C3-C4-C5 102°; C4-C5-C6-O7 -21°; C5-C6-C8-C9 161°, 0.013
- 3: H11-N1-C2-C3 64°; N1-C2-C3-C4 67°; C2-C3-C4-C5 -87°; C4-C5-C6-O7 -29°; C5-C6-C8-C9 -64°, 0.013
- 4: H11-N1-C2-C3 -171°; N1-C2-C3-C4 60°; C2-C3-C4-C5 90°; C4-C5-C6-O7 -13°; C5-C6-C8-C9 -180°, 0.027
- 5: H11-N1-C2-C3 68°; N1-C2-C3-C4 179°; C2-C3-C4-C5 89°; C4-C5-C6-O7 -16°; C5-C6-C8-C9 -160°, 0.028